# Computed bonds broken and formed (isolated molecules, 298.15 K, bond dissociation enthalpies in kJ/mol, ±2 kJ/mol)

O=C(O)C=CCCl + chloromethane, CCl → methane, C + O=C(O)C=CC(Cl)Cl
Broken: H-C in O=C(O)C=CCCl 342, C-Cl in chloromethane, CCl 350
Formed: H-C in methane, C 438, C-Cl in O=C(O)C=CC(Cl)Cl 259
ΔH = 692 - 697 = -5 kJ/mol

O=C(O)C=CCO + methane, C → ethanol, CCO + acrylic acid, C=CC(=O)O
Broken: C-C in O=C(O)C=CCO 416, C-H in methane, C 438
Formed: C-C in ethanol, CCO 364, C-H in acrylic acid, C=CC(=O)O 469
ΔH = 854 - 833 = 21 kJ/mol

O=C(O)C=C[N+](=O)[O-] + methane, C → methanol, CO + O=CC=C[N+](=O)[O-]
Broken: O-C in O=C(O)C=C[N+](=O)[O-] 423, C-H in methane, C 438
Formed: O-C in methanol, CO 384, C-H in O=CC=C[N+](=O)[O-] 344
ΔH = 861 - 728 = 133 kJ/mol

O=C(O)C=Cc1ccc(Cl)cc1 + hydrogen chloride, Cl → O=C(Cl)C=Cc1ccc(Cl)cc1 + water, O
Broken: C-O in O=C(O)C=Cc1ccc(Cl)cc1 455, Cl-H in hydrogen chloride, Cl 431
Formed: C-Cl in O=C(Cl)C=Cc1ccc(Cl)cc1 350, O-H in water, O 496
ΔH = 886 - 846 = 40 kJ/mol